A distorted molecule, computed positions (pm), relaxed positions (pm), forces (nN, ±0.014) and work on the way back, half of force times distance (zJ). Atoms in the order of the SMILES, hydrogens last

CC#CCOC(=O)CC:

{"atoms": ["C", "C", "C", "C", "O", "C", "O", "C", "C", "H", "H", "H", "H", "H", "H", "H", "H", "H", "H"],
 "positions": [[-282.0, -128.4, -344.0], [-175.1, -74.2, -270.3], [-82.5, -15.6, -200.4], [20.4, 36.5, -126.8], [5.3, 12.2, 10.2], [98.0, 50.4, 92.0], [197.0, 129.6, 46.8], [80.3, 9.4, 238.3], [186.4, 63.4, 335.2], [-337.8, -56.4, -386.3], [-348.1, -185.6, -279.6], [-239.2, -198.6, -421.3], [26.1, 147.5, -132.9], [115.4, 7.8, -158.4], [77.5, -101.7, 242.4], [-19.5, 53.3, 268.6], [177.3, 35.6, 427.7], [284.9, 32.5, 300.7], [183.8, 186.7, 325.9]],
 "relaxed_positions": [[-280.0, -128.5, -342.2], [-171.5, -69.3, -264.7], [-82.3, -21.1, -199.5], [26.5, 39.0, -124.0], [10.0, 4.1, 14.5], [105.1, 54.5, 95.3], [196.1, 122.7, 55.8], [81.3, 14.2, 238.3], [187.9, 67.7, 332.0], [-338.8, -51.2, -391.4], [-346.2, -185.3, -277.2], [-241.0, -195.7, -418.4], [26.1, 147.5, -133.7], [123.3, 3.0, -158.6], [76.2, -94.7, 241.1], [-18.1, 49.5, 266.0], [167.7, 36.3, 434.3], [286.4, 31.2, 303.5], [191.2, 176.4, 329.0]],
 "forces": [[1.927, -6.116, -0.229], [10.458, 6.657, 8.189], [-12.447, -7.741, -8.999], [2.681, 6.291, 2.048], [-2.177, -3.009, 2.328], [9.097, 7.474, -2.184], [-7.221, -6.386, 3.93], [-1.274, 0.394, 0.243], [1.284, 7.445, -10.367], [-3.059, 4.015, -2.869], [-0.006, -0.358, 0.185], [-1.158, 1.11, 0.947], [-0.305, -0.743, -0.617], [2.636, -1.401, -0.785], [-0.493, 1.113, -0.093], [1.309, -1.411, -0.576], [-1.662, -2.463, 8.237], [0.087, 0.285, -0.083], [0.322, -5.158, 0.695]],
 "work": [[2.0], [58.0], [16.0], [19.0], [12.0], [44.0], [43.0], [0.0], [34.0], [19.0], [0.0], [4.0], [0.0], [14.0], [4.0], [4.0], [34.0], [0.0], [29.0]]}

Sum of the work: 337 zJ. Energy above the relaxed shape: 353 zJ